**Calculated effects of one substituent (gas phase, 298.15 K, ±2 kJ/mol)**

Bond dissociation enthalpy:

| substituent | molecule | product | bond dissociation enthalpy (kJ/mol) |
| --- | --- | --- | --- |
| H | CN(C=O)C[Si](C)(C)C | C[N]C=O + [CH2][Si](C)(C)C | 373 |
| 2-oxopropyl | CC(=O)CCN(C=O)C[Si](C)(C)C | CC(=O)CC[N]C=O + [CH2][Si](C)(C)C | 377 |
| trifluoromethyl | C[Si](C)(C)CN(C=O)CC(F)(F)F | [CH2][Si](C)(C)C + O=C[N]CC(F)(F)F | 379 |
| 4-methoxyphenyl | COc1ccc(CN(C=O)C[Si](C)(C)C)cc1 | COc1ccc(C[N]C=O)cc1 + [CH2][Si](C)(C)C | 380 |
| methoxy | COCN(C=O)C[Si](C)(C)C | COC[N]C=O + [CH2][Si](C)(C)C | 383 |
| fluoro | C[Si](C)(C)CN(C=O)CF | [CH2][Si](C)(C)C + O=C[N]CF | 389 |

Deprotonation enthalpy:

| substituent | molecule | product | deprotonation enthalpy (kJ/mol) |
| --- | --- | --- | --- |
| nitro | NCCC#CC[N+](=O)[O-] | NCCC#C[CH-][N+](=O)[O-] | 1419 |
| formyl | NCCC#CCC=O | NCCC#C[CH-]C=O | 1448 |
| acetyl | CC(=O)CC#CCCN | CC(=O)[CH-]C#CCCN | 1459 |
| cyano | N#CCC#CCCN | N#C[CH-]C#CCCN | 1465 |
| carboxy | NCCC#CCC(=O)O | NCCC#C[CH-]C(=O)O | 1467 |
| methylsulfonyl | CS(=O)(=O)CC#CCCN | CS(=O)(=O)[CH-]C#CCCN | 1469 |
| methoxycarbonyl | COC(=O)CC#CCCN | COC(=O)[CH-]C#CCCN | 1476 |
| carbamoyl | NCCC#CCC(N)=O | NCCC#C[CH-]C(N)=O | 1496 |

| substituent | molecule | product | deprotonation enthalpy (kJ/mol) |
| --- | --- | --- | --- |
| hydroxymethyl | CC(=O)OCC(O)CCO | CC(=O)OCC([O-])CCO | 1484 |
| acetamido | CC(=O)NCC(O)COC(C)=O | CC(=O)NCC([O-])COC(C)=O | 1488 |
| hydroxy | CC(=O)OCC(O)CO | CC(=O)OCC([O-])CO | 1502 |
| formyl | CC(=O)OCC(O)CC=O | CC(=O)OCC([O-])CC=O | 1506 |
| dimethoxyphosphoryl | COP(=O)(CC(O)COC(C)=O)OC | COP(=O)(CC([O-])COC(C)=O)OC | 1510 |
| benzyl | CC(=O)OCC(O)CCc1ccccc1 | CC(=O)OCC([O-])CCc1ccccc1 | 1520 |
| fluoro | CC(=O)OCC(O)CF | CC(=O)OCC([O-])CF | 1522 |
| methoxycarbonyl | COC(=O)CC(O)COC(C)=O | COC(=O)CC([O-])COC(C)=O | 1522 |
| amino | CC(=O)OCC(O)CN | CC(=O)OCC([O-])CN | 1525 |
| aminomethyl | CC(=O)OCC(O)CCN | CC(=O)OCC([O-])CCN | 1527 |
| vinyl | C=CCC(O)COC(C)=O | C=CCC([O-])COC(C)=O | 1529 |
| ethyl | CCCC(O)COC(C)=O | CCCC([O-])COC(C)=O | 1537 |